**Computed reaction enthalpies from bond strengths (gas phase, 298.15 K, bond dissociation enthalpies in kJ/mol, from a machine-learned potential, ±2 kJ/mol)**

CC(C)(C)CC(=O)OCCl + hydrogen peroxide, OO -> O=C(O)OCCl + CC(C)(C)CO; broken C-C in CC(C)(C)CC(=O)OCCl 398.4, O-O in hydrogen peroxide, OO 209.5; formed C-O in O=C(O)OCCl 469.6, C-O in CC(C)(C)CO 397.2; ΔH 607.9 - 866.8 = -258.9 kJ/mol